Calculated conformers (isolated molecules, atoms numbered as in the SMILES, hydrogens last, ±0.4 kJ/mol)

**C#CCOC(=O)CF**

conformer: shape | relative energy (kJ/mol)
- 1: C2-C3-O4-C5 180°; C3-O4-C5-O6 0°; O4-C5-C7-F8 180° | 0.0
- 2: C2-C3-O4-C5 -82°; C3-O4-C5-O6 -4°; O4-C5-C7-F8 175° | 0.2
- 3: C2-C3-O4-C5 -179°; C3-O4-C5-O6 0°; O4-C5-C7-F8 -1° | 1.5
- 4: C2-C3-O4-C5 -62°; C3-O4-C5-O6 167°; O4-C5-C7-F8 -43° | 30.3

**CS(=O)(=O)c1cc(CO)on1**

- 1: C1-S2-C5-C6 175°; C6-C7-C8-O9 12°; C7-C8-O9-H18 71° | 0.0
- 2: C1-S2-C5-C6 -171°; C6-C7-C8-O9 13°; C7-C8-O9-H18 69° | 0.1
- 3: C1-S2-C5-C6 -180°; C6-C7-C8-O9 0°; C7-C8-O9-H18 179° | 1.7
- 4: C1-S2-C5-C6 -170°; C6-C7-C8-O9 4°; C7-C8-O9-H18 -178° | 1.8

**COC(=O)[SiH2]Cc1ccccc1**

- 1: C1-O2-C3-O4 0°; O2-C3-Si5-C6 144°; C3-Si5-C6-C7 -66°; Si5-C6-C7-C8 -89° | 0.0
- 2: C1-O2-C3-O4 0°; O2-C3-Si5-C6 147°; C3-Si5-C6-C7 -66°; Si5-C6-C7-C8 89° | 0.0
- 3: C1-O2-C3-O4 1°; O2-C3-Si5-C6 139°; C3-Si5-C6-C7 -65°; Si5-C6-C7-C8 88° | 0.1
- 4: C1-O2-C3-O4 -1°; O2-C3-Si5-C6 -132°; C3-Si5-C6-C7 62°; Si5-C6-C7-C8 -90° | 0.2
- 5: C1-O2-C3-O4 0°; O2-C3-Si5-C6 180°; C3-Si5-C6-C7 180°; Si5-C6-C7-C8 -89° | 3.6

**N[C@H](O)C(=O)Cc1ccc(C(F)(F)F)cc1**

- 1: H17-N1-C2-O3 -66°; N1-C2-O3-H20 -122°; N1-C2-C4-O5 126°; C2-C4-C6-C7 -58°; C4-C6-C7-C8 -77°; hydrogen bond O3-H···O5 1.99 Å | 0.0
- 2: H17-N1-C2-O3 53°; N1-C2-O3-H20 -126°; N1-C2-C4-O5 130°; C2-C4-C6-C7 103°; C4-C6-C7-C8 -109°; hydrogen bond O3-H···O5 2.00 Å | 0.7
- 3: H17-N1-C2-O3 51°; N1-C2-O3-H20 -122°; N1-C2-C4-O5 125°; C2-C4-C6-C7 -158°; C4-C6-C7-C8 -71°; hydrogen bond O3-H···O5 1.99 Å | 3.6
- 4: H17-N1-C2-O3 -87°; N1-C2-O3-H20 -35°; N1-C2-C4-O5 -26°; C2-C4-C6-C7 -93°; C4-C6-C7-C8 -64° | 9.3

**C#CCSC(=O)CC(=O)O**

- 1: C2-C3-S4-C5 -178°; C3-S4-C5-O6 -3°; S4-C5-C7-C8 -95°; C5-C7-C8-O9 5°; C7-C8-O10-H16 -179° | 0.0
- 2: C2-C3-S4-C5 -179°; C3-S4-C5-O6 0°; S4-C5-C7-C8 180°; C5-C7-C8-O9 -179°; C7-C8-O10-H16 0°; hydrogen bond O10-H···O6 1.74 Å | 0.3
- 3: C2-C3-S4-C5 -178°; C3-S4-C5-O6 -1°; S4-C5-C7-C8 171°; C5-C7-C8-O9 -92°; C7-C8-O10-H16 -177° | 0.4
- 4: C2-C3-S4-C5 88°; C3-S4-C5-O6 -1°; S4-C5-C7-C8 -96°; C5-C7-C8-O9 4°; C7-C8-O10-H16 -180° | 0.6
- 5: C2-C3-S4-C5 178°; C3-S4-C5-O6 -3°; S4-C5-C7-C8 -71°; C5-C7-C8-O9 131°; C7-C8-O10-H16 -180° | 1.6

**CC[C@H]1CCCC[C@H]1O**

- 1: C1-C2-C3-C4 177°; C7-C8-O9-H25 -58°; C2 on C3 equatorial; O9 on C8 axial | 0.0
- 2: C1-C2-C3-C4 64°; C7-C8-O9-H25 59°; C2 on C3 equatorial; O9 on C8 axial | 3.8
- 3: C1-C2-C3-C4 61°; C7-C8-O9-H25 -54°; C2 on C3 axial; O9 on C8 equatorial | 5.7
- 4: C1-C2-C3-C4 -49°; C7-C8-O9-H25 -53°; C2 on C3 equatorial; O9 on C8 axial | 8.3
- 5: C1-C2-C3-C4 154°; C7-C8-O9-H25 -177°; C2 on C3 axial; O9 on C8 equatorial | 10.8